# Conformers (calculated, gas phase, atoms numbered as in the SMILES, hydrogens last, ±0.4 kJ/mol)

## CC/C(=C\n1nnnc1NO)[Si](C)(C)C

conformer: shape | ΔE (kJ/mol)
1: C1-C2-C3-C4 -90°; C3-C4-N5-N6 26°; N8-C9-N10-O11 -119°; C9-N10-O11-H23 -130°; C2-C3-Si12-C13 -56° | 0.00
2: C1-C2-C3-C4 -90°; C3-C4-N5-N6 25°; N8-C9-N10-O11 125°; C9-N10-O11-H23 135°; C2-C3-Si12-C13 -53° | 1.08
3: C1-C2-C3-C4 122°; C3-C4-N5-N6 -116°; N8-C9-N10-O11 -127°; C9-N10-O11-H23 -119°; C2-C3-Si12-C13 -160° | 6.55
4: C1-C2-C3-C4 76°; C3-C4-N5-N6 14°; N8-C9-N10-O11 2°; C9-N10-O11-H23 -18°; C2-C3-Si12-C13 173°; hydrogen bond O11-H···N8 2.10 Å | 9.36

## C#CC/C(O)=C/C(=O)CC(=C)C

1: C2-C3-C4-O5 -180°; C3-C4-O5-H16 -180°; C4-C6-C7-O8 0°; C6-C7-C9-C10 -59°; C7-C9-C10-C11 118°; hydrogen bond O5-H···O8 1.65 Å | 0.00
2: C2-C3-C4-O5 -179°; C3-C4-O5-H16 -180°; C4-C6-C7-O8 1°; C6-C7-C9-C10 -170°; C7-C9-C10-C11 -114°; hydrogen bond O5-H···O8 1.65 Å | 2.92
3: C2-C3-C4-O5 180°; C3-C4-O5-H16 -180°; C4-C6-C7-O8 0°; C6-C7-C9-C10 -84°; C7-C9-C10-C11 -10°; hydrogen bond O5-H···O8 1.64 Å | 4.94